Bonds broken and formed (computed, gas phase, 298.15 K, bond dissociation enthalpies in kcal/mol, machine-learned potential, ±0.7 kcal/mol)

COC1CCC1c1ccc(C(F)(F)F)cc1 + ClCl -> COC1CCC1c1ccc(C(F)(F)F)cc1Cl + Cl
Broken: C-H in COC1CCC1c1ccc(C(F)(F)F)cc1 112.6, Cl-Cl in ClCl 57.8
Formed: C-Cl in COC1CCC1c1ccc(C(F)(F)F)cc1Cl 95.9, H-Cl in Cl 103.0
ΔH = 170.4 - 198.9 = -28.5 kcal/mol